Proton affinities of CC(c1nnc(N)c(C(=O)CP(C)CNN)n1)N1CCCNC1, computed (gas phase, 298.15 K, ±3 kJ/mol)

ion formed	atom	proton affinity (kJ/mol)
CC(c1nnc(N)c(C(=O)CP(C)CNN)n1)[NH+]1CCCNC1	N	1007
CC(c1nnc(N)c(C(=O)CP(C)CNN)n1)N1CCC[NH2+]C1	N	991
CC(c1nc(C(=O)CP(C)CNN)c(N)n[nH+]1)N1CCCNC1	N	967
CC(c1nnc(N)c(C(=O)C[PH+](C)CNN)n1)N1CCCNC1	P	965
CC(c1n[nH+]c(N)c(C(=O)CP(C)CNN)n1)N1CCCNC1	N	954
CC(c1nnc(N)c(C(=O)CP(C)C[NH2+]N)n1)N1CCCNC1	N	949
CC(c1nnc(N)c(C(=O)CP(C)CN[NH3+])n1)N1CCCNC1	N	935
CC(c1nnc([NH3+])c(C(=O)CP(C)CNN)n1)N1CCCNC1	N	907
CC(c1nnc(N)c(C(=O)CP(C)CNN)[nH+]1)N1CCCNC1	N	898